## Geometry (calculated, isolated molecules, Å, at the energy minimum)

39
C12H17FN8O
H -2.164 -2.102 2.541
H 5.070 2.449 -1.587
C -2.964 0.633 1.159
N 3.332 1.221 -1.647
N -0.194 0.321 -1.914
H 3.233 2.332 0.063
F -0.468 -0.221 2.431
C 0.304 -0.626 0.295
H -1.170 0.572 -1.817
N 4.834 1.097 -3.231
H -4.854 -0.211 0.555
H -5.002 0.879 1.934
H -2.548 1.130 2.037
H 0.820 1.467 -1.206
H -0.678 -1.672 -1.299
H 1.023 -1.321 -1.578
H -2.920 1.332 0.325
C -2.175 -0.662 0.881
H -4.933 -1.750 2.469
H -3.126 -2.600 1.162
N 3.509 -0.901 1.832
N 3.742 0.146 1.121
N 2.862 0.271 -2.489
C 3.799 0.238 -3.420
O 1.383 2.096 -0.665
H -2.308 -0.932 -0.167
C -2.848 -1.744 1.775
C 4.505 1.693 -2.103
C 1.677 -0.498 0.799
C 0.099 -0.917 -1.171
H 0.004 0.198 -2.898
H 3.734 -0.431 -4.259
C -0.721 -0.519 1.146
C -4.089 -1.069 2.387
H -3.857 -0.709 3.389
N 2.603 0.424 0.457
N 2.237 -1.331 1.656
C 2.616 1.589 -0.437
C -4.366 0.124 1.474
SMILES: NC/C(=C(/F)C1CCCC1)c1nnnn1[C@H](O)n1cncn1

39
C12H17FN8O
H 0.054 -0.948 3.718
H -1.542 -4.142 -0.450
O 1.559 -3.207 -0.375
H 3.094 -1.927 -0.329
C 0.290 -0.474 -1.452
C 2.018 -1.956 -0.177
H 0.079 1.876 1.787
H -2.643 -2.174 -1.279
H 0.985 3.707 0.558
N 0.606 -1.642 1.820
H -1.196 -2.538 -2.219
N -1.100 -3.251 -0.265
C 0.350 3.048 -0.030
C -1.697 -0.025 -0.140
N 1.512 -0.972 -1.152
C 2.601 -0.702 1.927
C -1.557 -2.242 -1.234
F -2.907 -0.454 0.292
H -1.523 2.087 -1.732
C -1.020 3.650 -0.343
N 2.021 -0.390 3.068
C -1.836 2.426 -0.745
N 2.427 -0.306 -1.886
H 0.746 0.955 0.468
C -1.001 -0.884 -0.892
H 0.866 2.831 -0.966
C 0.031 1.737 0.707
N 0.450 0.462 -2.369
H 0.558 -3.257 -0.271
H -1.446 4.109 0.552
H -0.984 4.407 -1.124
H -2.912 2.595 -0.757
C -1.426 1.372 0.309
H 3.590 -0.420 1.608
H -1.349 -2.964 0.675
N 1.781 0.541 -2.608
N 1.777 -1.452 1.171
H -2.061 1.509 1.185
C 0.807 -0.988 2.951
SMILES: NC/C(=C(\F)C1CCCC1)c1nnnn1[C@H](O)n1cncn1

33
C11H12FN7O2
N -1.040 -2.095 -1.601
H -1.049 4.858 3.656
H 1.509 0.652 -1.630
H 3.034 4.469 3.592
H 3.297 -0.494 -0.588
C -0.359 0.883 0.536
N -3.186 -4.131 -3.414
H -2.972 -2.685 -1.228
O -1.013 -4.395 -3.283
C -0.026 -0.207 -0.435
H 2.282 -1.328 0.380
N -1.505 -5.047 -4.467
H -0.157 -2.383 -1.992
C -0.371 3.279 2.386
F -1.683 -4.022 -0.469
H 1.629 1.115 0.795
C -1.039 -1.048 -0.697
C -2.107 -3.889 -2.744
H -1.981 -0.880 -0.190
C -0.183 4.333 3.272
N 0.737 1.553 1.008
O -1.508 1.135 0.861
N 1.001 4.767 3.709
C 1.318 -0.284 -1.101
H 1.313 -1.069 -1.864
H -1.359 2.977 2.083
C -2.002 -3.109 -1.474
H 2.915 2.577 2.012
C 2.008 3.058 2.354
C 2.072 4.120 3.239
C 0.759 2.617 1.909
N -2.734 -4.868 -4.493
N 2.400 -0.457 -0.122
SMILES: NC/C(=C\N[C@H](F)c1nnno1)C(=O)Nc1ccncc1